## Conformers, computed (gas phase, atoms numbered as in the SMILES, hydrogens last, machine-learned potential, ±0.1 kcal/mol)

### C#CC(=C)N1CCC[C@H]2CCN(C(C)(C)CCO)[C@H]2C1

{"conformer": "1", "shape": "C2-C3-N5-C6 -163°; C11-N12-C13-C14 -73°; N12-C13-C16-C17 -70°; C13-C16-C17-O18 55°; C16-C17-O18-H45 -26°; hydrogen bond O18-H···N12 1.94 Å", "energy_above_the_lowest_kcal_per_mol": 0.00}
{"conformer": "2", "shape": "C2-C3-N5-C6 -176°; C11-N12-C13-C14 56°; N12-C13-C16-C17 -71°; C13-C16-C17-O18 53°; C16-C17-O18-H45 -26°; hydrogen bond O18-H···N12 1.93 Å", "energy_above_the_lowest_kcal_per_mol": 1.16}
{"conformer": "3", "shape": "C2-C3-N5-C6 -177°; C11-N12-C13-C14 -58°; N12-C13-C16-C17 48°; C13-C16-C17-O18 174°; C16-C17-O18-H45 63°", "energy_above_the_lowest_kcal_per_mol": 3.13}
{"conformer": "4", "shape": "C2-C3-N5-C6 -177°; C11-N12-C13-C14 61°; N12-C13-C16-C17 -65°; C13-C16-C17-O18 -89°; C16-C17-O18-H45 177°", "energy_above_the_lowest_kcal_per_mol": 3.97}
{"conformer": "5", "shape": "C2-C3-N5-C6 -13°; C11-N12-C13-C14 -56°; N12-C13-C16-C17 53°; C13-C16-C17-O18 75°; C16-C17-O18-H45 65°", "energy_above_the_lowest_kcal_per_mol": 4.50}

### NC[C@]1(/C=C/[C@@H]2CN2)CCCCC[C@@H]1O

{"conformer": "1", "shape": "H16-N1-C2-C3 -175°; N1-C2-C3-C4 -56°; C2-C3-C4-C5 115°; C4-C5-C6-C7 -26°; C13-C14-O15-H37 -109°; hydrogen bond O15-H···N1 1.83 Å", "energy_above_the_lowest_kcal_per_mol": 0.00}
{"conformer": "2", "shape": "H16-N1-C2-C3 66°; N1-C2-C3-C4 -56°; C2-C3-C4-C5 116°; C4-C5-C6-C7 -32°; C13-C14-O15-H37 -109°; hydrogen bond O15-H···N1 1.84 Å", "energy_above_the_lowest_kcal_per_mol": 0.34}
{"conformer": "3", "shape": "H16-N1-C2-C3 -177°; N1-C2-C3-C4 -70°; C2-C3-C4-C5 -109°; C4-C5-C6-C7 -29°; C13-C14-O15-H37 165°; hydrogen bond O15-H···N1 2.07 Å", "energy_above_the_lowest_kcal_per_mol": 1.26}
{"conformer": "4", "shape": "H16-N1-C2-C3 -168°; N1-C2-C3-C4 -65°; C2-C3-C4-C5 -21°; C4-C5-C6-C7 -26°; C13-C14-O15-H37 -74°; hydrogen bond O15-H···N1 1.95 Å", "energy_above_the_lowest_kcal_per_mol": 1.98}
{"conformer": "5", "shape": "H16-N1-C2-C3 -67°; N1-C2-C3-C4 180°; C2-C3-C4-C5 -105°; C4-C5-C6-C7 -29°; C13-C14-O15-H37 -154°; hydrogen bond O15-H···N1 1.84 Å", "energy_above_the_lowest_kcal_per_mol": 3.03}